**Computed geometry (gas phase, Å, at the energy minimum)**

12
C3H7NS
H 0.820 0.889 -1.561
H -0.878 0.480 -1.263
N -0.055 1.600 0.278
S 1.957 -1.369 -0.511
H -0.089 -2.210 1.225
H -0.855 -0.607 1.438
C 0.098 0.612 -0.791
C -0.500 -1.344 0.717
H 0.857 1.878 0.615
C 0.510 -0.711 -0.187
H -1.363 -1.653 0.122
H -0.502 2.433 -0.081
SMILES: CC(=S)CN